# Conformers, calculated (isolated molecules, atoms numbered as in the SMILES, hydrogens last, from a machine-learned potential, ±0.4 kJ/mol)

## ONC[C@@H]1O[C@@H]2CC[C@@]3(C#Cc4ccccc4)SCN[C@@H]3[C@@H]2CS1

conformer	shape	ΔE (kJ/mol)
1	H25-O1-N2-C3 -124°; O1-N2-C3-C4 74°; N2-C3-C4-O5 173°	0.00
2	H25-O1-N2-C3 130°; O1-N2-C3-C4 -81°; N2-C3-C4-O5 -74°	1.08
3	H25-O1-N2-C3 -78°; O1-N2-C3-C4 89°; N2-C3-C4-O5 -62°; hydrogen bond O1-H···O5 2.20 Å	1.82
4	H25-O1-N2-C3 115°; O1-N2-C3-C4 -86°; N2-C3-C4-O5 -169°	4.23
5	H25-O1-N2-C3 -126°; O1-N2-C3-C4 -165°; N2-C3-C4-O5 55°	6.11

## ONC[C@@H]1O[C@@H]2CC[C@@]3(C#Cc4ccccc4)SCN[C@@H]3[C@H]2CS1

conformer	shape	ΔE (kJ/mol)
1	H25-O1-N2-C3 124°; O1-N2-C3-C4 171°; N2-C3-C4-O5 -62°; C3 on C4 equatorial; C7 on C6 equatorial; C21 on C22 equatorial; O5 on C6 equatorial; C10 on C9 axial; S18 on C9 equatorial; N20 on C21 equatorial; C23 on C22 equatorial	0.00
2	H25-O1-N2-C3 124°; O1-N2-C3-C4 57°; N2-C3-C4-O5 -172°; C3 on C4 equatorial; C7 on C6 equatorial; C21 on C22 equatorial; O5 on C6 equatorial; C10 on C9 axial; S18 on C9 equatorial; N20 on C21 equatorial; C23 on C22 equatorial	0.26
3	H25-O1-N2-C3 -118°; O1-N2-C3-C4 69°; N2-C3-C4-O5 166°; C3 on C4 equatorial; C7 on C6 equatorial; C21 on C22 equatorial; O5 on C6 equatorial; C10 on C9 axial; S18 on C9 equatorial; N20 on C21 equatorial; C23 on C22 equatorial	1.71
4	H25-O1-N2-C3 109°; O1-N2-C3-C4 -89°; N2-C3-C4-O5 -171°; C3 on C4 equatorial; C7 on C6 equatorial; C21 on C22 equatorial; O5 on C6 equatorial; C10 on C9 axial; S18 on C9 equatorial; N20 on C21 equatorial; C23 on C22 equatorial	3.66
5	H25-O1-N2-C3 129°; O1-N2-C3-C4 -80°; N2-C3-C4-O5 -71°; C3 on C4 equatorial; C7 on C6 equatorial; C21 on C22 equatorial; O5 on C6 equatorial; C10 on C9 axial; S18 on C9 equatorial; N20 on C21 equatorial; C23 on C22 equatorial	4.72

## ONC[C@@H]1O[C@@H]2CC[C@@]3(C#Cc4ccccc4)SCN[C@H]3[C@@H]2CS1

conformer	shape	ΔE (kJ/mol)
1	H25-O1-N2-C3 -125°; O1-N2-C3-C4 -59°; N2-C3-C4-O5 -58°	0.00
2	H25-O1-N2-C3 127°; O1-N2-C3-C4 56°; N2-C3-C4-O5 -180°	1.16
3	H25-O1-N2-C3 -83°; O1-N2-C3-C4 88°; N2-C3-C4-O5 -59°; hydrogen bond O1-H···O5 2.23 Å	7.20
4	H25-O1-N2-C3 -82°; O1-N2-C3-C4 88°; N2-C3-C4-O5 -59°; hydrogen bond O1-H···O5 2.21 Å	7.23

## ONC[C@@H]1O[C@@H]2CC[C@@]3(C#Cc4ccccc4)SCN[C@H]3[C@H]2CS1

conformer	shape	ΔE (kJ/mol)
1	H25-O1-N2-C3 -125°; O1-N2-C3-C4 -58°; N2-C3-C4-O5 -59°	0.00
2	H25-O1-N2-C3 -118°; O1-N2-C3-C4 69°; N2-C3-C4-O5 168°	3.25
3	H25-O1-N2-C3 -124°; O1-N2-C3-C4 -59°; N2-C3-C4-O5 -59°	6.66
4	H25-O1-N2-C3 -126°; O1-N2-C3-C4 -166°; N2-C3-C4-O5 64°	6.90
5	H25-O1-N2-C3 51°; O1-N2-C3-C4 -72°; N2-C3-C4-O5 58°; hydrogen bond O1-H···O5 1.97 Å	9.58

## C=CCc1cc(OC(C)=O)no1

conformer	shape	ΔE (kJ/mol)
1	C1-C2-C3-C4 119°; C2-C3-C4-C5 -22°; C5-C6-O7-C8 21°; C6-O7-C8-C9 -179°	0.00
2	C1-C2-C3-C4 124°; C2-C3-C4-C5 -111°; C5-C6-O7-C8 -25°; C6-O7-C8-C9 180°	1.38
3	C1-C2-C3-C4 120°; C2-C3-C4-C5 112°; C5-C6-O7-C8 -27°; C6-O7-C8-C9 -179°	1.92
4	C1-C2-C3-C4 119°; C2-C3-C4-C5 114°; C5-C6-O7-C8 29°; C6-O7-C8-C9 179°	2.03
5	C1-C2-C3-C4 -120°; C2-C3-C4-C5 76°; C5-C6-O7-C8 4°; C6-O7-C8-C9 180°	2.86

## O=C(O)[C@@H]1CC[C@@H](C(=O)c2cccnn2)C1

conformer	shape	ΔE (kJ/mol)
1	O1-C2-O3-H17 1°; O1-C2-C4-C5 15°; C6-C7-C8-O9 99°; C7-C8-C10-C11 174°	0.00
2	O1-C2-O3-H17 1°; O1-C2-C4-C5 33°; C6-C7-C8-O9 105°; C7-C8-C10-C11 175°	0.27
3	O1-C2-O3-H17 0°; O1-C2-C4-C5 100°; C6-C7-C8-O9 11°; C7-C8-C10-C11 -177°	0.33
4	O1-C2-O3-H17 1°; O1-C2-C4-C5 22°; C6-C7-C8-O9 99°; C7-C8-C10-C11 176°	2.11
5	O1-C2-O3-H17 1°; O1-C2-C4-C5 18°; C6-C7-C8-O9 11°; C7-C8-C10-C11 -176°	2.33